Bonds broken and formed (calculated, isolated molecules, 298.15 K, bond dissociation enthalpies in kJ/mol, ±2 kJ/mol):

FC(F)(F)c1ccncc1 + chloromethane (CCl) → fluoromethane (CF) + FC(F)(Cl)c1ccncc1
Broken: F-C in FC(F)(F)c1ccncc1 494.5, C-Cl in chloromethane (CCl) 349.7
Formed: F-C in fluoromethane (CF) 461.5, C-Cl in FC(F)(Cl)c1ccncc1 323.9
ΔH = 844.2 - 785.4 = 58.8 kJ/mol

Fc1cc(-c2ccccc2)ccn1 + methane (C) → Cc1ccnc(F)c1 + benzene (c1ccccc1)
Broken: C-C in Fc1cc(-c2ccccc2)ccn1 495.7, C-H in methane (C) 438.0
Formed: C-C in Cc1ccnc(F)c1 437.0, C-H in benzene (c1ccccc1) 471.0
ΔH = 933.7 - 908.0 = 25.7 kJ/mol